**Tautomeric equilibria, computed (isolated molecules, 298.15 K, ±0.4 to 0.8 kcal/mol)**

tautomer A	tautomer B	ΔH (A to B) (kcal/mol)	ΔG (A to B) (kcal/mol)
COCC(=O)OCCCl	COC=C(O)OCCCl	25.4	25.2
COCC(=O)OCCN	COC=C(O)OCCN	25.5	25.2
COCC(=O)OCCO	COC=C(O)OCCO	24.1	23.8
COCC(=O)OCCc1ccccc1	COC=C(O)OCCc1ccccc1	24.8	24.7
COCC(=O)OCF	COC=C(O)OCF	23.2	22.8
COCC(=O)OCNC(C)=O	COC=C(O)OCN=C(C)O	38.7	39.1
COCC(=O)OCNC(C)=O	COCC(=O)OCN=C(C)O	12.9	14.2
COCC(=O)OCNC(C)=O	C=C(O)NCOC(=O)COC	25.4	25.9
COCC(=O)OCNC(C)=O	C=C(O)NCOC(O)=COC	54.3	55.5
COCC(=O)OCS(C)(=O)=O	COC=C(O)OCS(C)(=O)=O	23.9	23.5
COCC(=O)OC[N+](=O)[O-]	COC=C(O)OC[N+](=O)[O-]	24.3	24.3
COCC(=O)OC[N+](=O)[O-]	COC=C(O)OC=[N+]([O-])O	40.4	39.8
COCC(=O)OC[N+](=O)[O-]	COCC(=O)OC=[N+]([O-])O	17.0	16.3
COCC(=O)OCc1ccc(C#N)cc1	COC=C(O)OCc1ccc(C#N)cc1	24.3	24.1
COCC(=O)OCc1ccncc1	COC=C(O)OCc1ccncc1	24.5	24.3
COCCC(=O)OCBr	COCC=C(O)OCBr	22.1	22.1
COCCC(=O)OCc1ccc(C(F)(F)F)cc1	COCC=C(O)OCc1ccc(C(F)(F)F)cc1	22.3	22.9